Tautomeric equilibria (calculated, gas phase, 298.15 K, ±1.6 kJ/mol)

{"tautomer_a": "COC1=C(N=N)NSN1", "tautomer_b": "COc1nsnc1NN", "delta_h_a_to_b_kj_per_mol": -191, "delta_g_a_to_b_kj_per_mol": -192}
{"tautomer_a": "COc1ns[nH]c1=NN", "tautomer_b": "COc1nsnc1NN", "delta_h_a_to_b_kj_per_mol": -67, "delta_g_a_to_b_kj_per_mol": -68}
{"tautomer_a": "COc1oc(=O)[nH]c1N", "tautomer_b": "COc1oc(O)nc1N", "delta_h_a_to_b_kj_per_mol": 36, "delta_g_a_to_b_kj_per_mol": 37}
{"tautomer_a": "CP(C)C1CC(=CO)S1", "tautomer_b": "CP(C)C1CC(C=O)S1", "delta_h_a_to_b_kj_per_mol": -31, "delta_g_a_to_b_kj_per_mol": -31}
{"tautomer_a": "CP(C)N=c1[nH]cco1", "tautomer_b": "CP(C)Nc1ncco1", "delta_h_a_to_b_kj_per_mol": -41, "delta_g_a_to_b_kj_per_mol": -40}
{"tautomer_a": "CP(C)c1cnc[nH]1", "tautomer_b": "CP(C)c1c[nH]cn1", "delta_h_a_to_b_kj_per_mol": -2, "delta_g_a_to_b_kj_per_mol": -2}
{"tautomer_a": "CP(C)c1cnn[nH]1", "tautomer_b": "CP(C)c1c[nH]nn1", "delta_h_a_to_b_kj_per_mol": -1, "delta_g_a_to_b_kj_per_mol": -1}
{"tautomer_a": "CP(C)c1cn[nH]n1", "tautomer_b": "CP(C)c1c[nH]nn1", "delta_h_a_to_b_kj_per_mol": 10, "delta_g_a_to_b_kj_per_mol": 10}
{"tautomer_a": "CP(C)c1cnn[nH]1", "tautomer_b": "CP(C)c1cn[nH]n1", "delta_h_a_to_b_kj_per_mol": -11, "delta_g_a_to_b_kj_per_mol": -11}
{"tautomer_a": "CP(C)c1c[nH]nn1", "tautomer_b": "CP(C)c1cn[nH]n1", "delta_h_a_to_b_kj_per_mol": -10, "delta_g_a_to_b_kj_per_mol": -10}